Conformers, computed (isolated molecules, atoms numbered as in the SMILES, hydrogens last, ±0.1 kcal/mol)

CSc1ccc(Sc2ccccc2)cc1:

conformer,shape,ΔE (kcal/mol)
1,C1-S2-C3-C4 4°; C5-C6-S7-C8 141°; C6-S7-C8-C9 133°,0.00
2,C1-S2-C3-C4 0°; C5-C6-S7-C8 43°; C6-S7-C8-C9 47°,0.07
3,C1-S2-C3-C4 120°; C5-C6-S7-C8 138°; C6-S7-C8-C9 137°,0.99
4,C1-S2-C3-C4 50°; C5-C6-S7-C8 20°; C6-S7-C8-C9 71°,1.01
5,C1-S2-C3-C4 -95°; C5-C6-S7-C8 44°; C6-S7-C8-C9 45°,1.12

CSc1ccc([Si](C)(C)C[C@@H](Br)c2cnco2)o1:

conformer,shape,ΔE (kcal/mol)
1,C1-S2-C3-C4 31°; C5-C6-Si7-C8 124°; C6-Si7-C10-C11 47°; Si7-C10-C11-Br12 162°; C10-C11-C13-C14 131°,0.00
2,C1-S2-C3-C4 119°; C5-C6-Si7-C8 -120°; C6-Si7-C10-C11 -41°; Si7-C10-C11-Br12 176°; C10-C11-C13-C14 125°,0.21
3,C1-S2-C3-C4 -4°; C5-C6-Si7-C8 5°; C6-Si7-C10-C11 73°; Si7-C10-C11-Br12 177°; C10-C11-C13-C14 133°,0.48
4,C1-S2-C3-C4 0°; C5-C6-Si7-C8 120°; C6-Si7-C10-C11 -49°; Si7-C10-C11-Br12 175°; C10-C11-C13-C14 128°,0.87
5,C1-S2-C3-C4 179°; C5-C6-Si7-C8 128°; C6-Si7-C10-C11 74°; Si7-C10-C11-Br12 178°; C10-C11-C13-C14 132°,0.91

CSc1ccc2c(C=O)cc(C(F)F)cc2c1:

conformer,shape,ΔE (kcal/mol)
1,C1-S2-C3-C4 178°; C6-C7-C8-O9 1°; C10-C11-C12-F13 -164°,0.00
2,C1-S2-C3-C4 1°; C6-C7-C8-O9 0°; C10-C11-C12-F13 -169°,0.96
3,C1-S2-C3-C4 180°; C6-C7-C8-O9 -179°; C10-C11-C12-F13 54°,1.86
4,C1-S2-C3-C4 -8°; C6-C7-C8-O9 178°; C10-C11-C12-F13 178°,3.11
5,C1-S2-C3-C4 53°; C6-C7-C8-O9 177°; C10-C11-C12-F13 -177°,3.48

CSc1ccc2c(Oc3ccccc3)cccc2c1:

conformer,shape,ΔE (kcal/mol)
1,C1-S2-C3-C4 180°; C6-C7-O8-C9 81°; C7-O8-C9-C10 4°,0.00
2,C1-S2-C3-C4 -179°; C6-C7-O8-C9 132°; C7-O8-C9-C10 151°,0.40
3,C1-S2-C3-C4 179°; C6-C7-O8-C9 127°; C7-O8-C9-C10 151°,0.43
4,C1-S2-C3-C4 -54°; C6-C7-O8-C9 80°; C7-O8-C9-C10 -175°,1.35
5,C1-S2-C3-C4 61°; C6-C7-O8-C9 81°; C7-O8-C9-C10 7°,1.37